## Conformers (computed, gas phase, atoms numbered as in the SMILES, hydrogens last, from a machine-learned potential, ±0.1 kcal/mol)

### C[N@@]1C[C@]1(OCCCO)O[C@](NN)(n1ccnn1)P(C)C

conformer	shape	relative energy (kcal/mol)
1	C3-C4-O5-C6 -71°; C4-O5-C6-C7 -163°; O5-C6-C7-C8 -60°; C6-C7-C8-O9 -60°; C7-C8-O9-H33 178°; hydrogen bond N13-H···O5 2.03 Å	0.00
2	C3-C4-O5-C6 148°; C4-O5-C6-C7 121°; O5-C6-C7-C8 49°; C6-C7-C8-O9 53°; C7-C8-O9-H33 -76°	0.26
3	C3-C4-O5-C6 -82°; C4-O5-C6-C7 -171°; O5-C6-C7-C8 -173°; C6-C7-C8-O9 -60°; C7-C8-O9-H33 -176°; hydrogen bond N12-H···N18 2.12 Å; hydrogen bond N13-H···O5 2.14 Å	0.97
4	C3-C4-O5-C6 -80°; C4-O5-C6-C7 155°; O5-C6-C7-C8 -86°; C6-C7-C8-O9 59°; C7-C8-O9-H33 175°; hydrogen bond N12-H···N2 2.14 Å; hydrogen bond N13-H···N18 2.22 Å	1.20
5	C3-C4-O5-C6 169°; C4-O5-C6-C7 -55°; O5-C6-C7-C8 176°; C6-C7-C8-O9 -57°; C7-C8-O9-H33 -55°; hydrogen bond N13-H···O5 2.10 Å	1.82

### CO[C@@]12CCCC[C@@H]1OCC2

conformer	shape	relative energy (kcal/mol)
1	C1-O2-C3-C4 63°; O2 on C3 axial; C11 on C3 equatorial; O9 on C8 axial	0.00
2	C1-O2-C3-C4 -169°; O2 on C3 axial; C11 on C3 equatorial; O9 on C8 axial	1.40
3	C1-O2-C3-C4 55°; O2 on C3 equatorial; C11 on C3 axial; O9 on C8 equatorial	1.91
4	C1-O2-C3-C4 -57°; O2 on C3 equatorial; C11 on C3 axial; O9 on C8 equatorial	2.19
5	C1-O2-C3-C4 53°	3.11

### CO[C@@]12CCCC[C@H]1OCC2

conformer	shape	relative energy (kcal/mol)
1	C1-O2-C3-C4 59°; O2 on C3 axial; C11 on C3 equatorial; O9 on C8 equatorial	0.00
2	C1-O2-C3-C4 178°; O2 on C3 axial; C11 on C3 equatorial; O9 on C8 equatorial	0.54
3	C1-O2-C3-C4 179°	5.59
4	C1-O2-C3-C4 -19°; O2 on C3 axial; C11 on C3 equatorial; O9 on C8 equatorial	6.54